## Calculated reaction enthalpies from bond strengths (gas phase, 298.15 K, bond dissociation enthalpies in kcal/mol, ±0.5 kcal/mol)

C=CCC(=O)CN + F → C=CCC(=O)CF + N
Broken: C-N in C=CCC(=O)CN 80.6, F-H in F 136.3
Formed: C-F in C=CCC(=O)CF 104.4, N-H in N 107.2
ΔH = 216.9 - 211.6 = 5.3 kcal/mol

CN(C)c1cccnc1Br + N → CN(C)c1cccnc1N + Br
Broken: C-Br in CN(C)c1cccnc1Br 73.0, N-H in N 107.2
Formed: C-N in CN(C)c1cccnc1N 102.9, Br-H in Br 87.2
ΔH = 180.2 - 190.1 = -9.9 kcal/mol

CC#Cc1cccc(C=CCO)c1 + ClCl → Cl + OCC=Cc1cccc(C#CCCl)c1
Broken: H-C in CC#Cc1cccc(C=CCO)c1 88.3, Cl-Cl in ClCl 57.8
Formed: H-Cl in Cl 103.0, C-Cl in OCC=Cc1cccc(C#CCCl)c1 67.0
ΔH = 146.1 - 170.0 = -23.9 kcal/mol

CC(C=O)c1ccccc1 + [H][H] → CCC=O + c1ccccc1
Broken: C-C in CC(C=O)c1ccccc1 91.8, H-H in [H][H] 104.1
Formed: C-H in CCC=O 90.2, C-H in c1ccccc1 112.6
ΔH = 195.9 - 202.8 = -6.9 kcal/mol

CC(=O)C(O)C(O)Cc1ccc(N)cc1 + Cl → CC(=O)C(O)C(O)Cl + Cc1ccc(N)cc1
Broken: C-C in CC(=O)C(O)C(O)Cc1ccc(N)cc1 75.5, Cl-H in Cl 103.0
Formed: C-Cl in CC(=O)C(O)C(O)Cl 82.7, C-H in Cc1ccc(N)cc1 88.3
ΔH = 178.5 - 171.0 = 7.5 kcal/mol